## Bonds broken and formed, computed (isolated molecules, 298.15 K, bond dissociation enthalpies in kJ/mol, machine-learned potential, ±2 kJ/mol)

CN(C)CC(N)=S + chlorine (ClCl) → hydrogen chloride (Cl) + CN(CCl)CC(N)=S; broken H-C in CN(C)CC(N)=S 388.7, Cl-Cl in chlorine (ClCl) 242.0; formed H-Cl in hydrogen chloride (Cl) 431.1, C-Cl in CN(CCl)CC(N)=S 336.6; ΔH 630.7 - 767.7 = -137.0 kJ/mol